Computed conformers (isolated molecules, atoms numbered as in the SMILES, hydrogens last, ±0.4 kJ/mol):

O=C(Oc1nnc2ccccc2n1)c1nnc2c(n1)CC2

| conformer | shape | energy above the lowest (kJ/mol) |
| --- | --- | --- |
| 1 | O1-C2-O3-C4 -150°; C2-O3-C4-N5 33°; O1-C2-C14-N15 -148° | 0.00 |
| 2 | O1-C2-O3-C4 -6°; C2-O3-C4-N5 -75°; O1-C2-C14-N15 -175° | 2.41 |
| 3 | O1-C2-O3-C4 0°; C2-O3-C4-N5 -87°; O1-C2-C14-N15 -179° | 2.59 |
| 4 | O1-C2-O3-C4 -7°; C2-O3-C4-N5 -76°; O1-C2-C14-N15 -1° | 4.44 |

O=C(OCO)c1cccc(Cl)c1

| conformer | shape | energy above the lowest (kJ/mol) |
| --- | --- | --- |
| 1 | O1-C2-O3-C4 1°; C2-O3-C4-O5 -68°; O3-C4-O5-H15 74°; O1-C2-C6-C7 -3°; hydrogen bond O5-H···O1 2.22 Å | 0.00 |
| 2 | O1-C2-O3-C4 2°; C2-O3-C4-O5 -68°; O3-C4-O5-H15 74°; O1-C2-C6-C7 179°; hydrogen bond O5-H···O1 2.21 Å | 0.12 |
| 3 | O1-C2-O3-C4 0°; C2-O3-C4-O5 180°; O3-C4-O5-H15 -72°; O1-C2-C6-C7 -2° | 14.68 |
| 4 | O1-C2-O3-C4 0°; C2-O3-C4-O5 -180°; O3-C4-O5-H15 71°; O1-C2-C6-C7 -176° | 15.00 |

Cl[C@]1(/C=N/[C@H]2CC[C@H]3[C@H]4CNC[C@@H]4C[C@@H]32)CCN1

| conformer | shape | energy above the lowest (kJ/mol) |
| --- | --- | --- |
| 1 | Cl1-C2-C3-N4 127°; C3-N4-C5-C6 122° | 0.00 |
| 2 | Cl1-C2-C3-N4 -114°; C3-N4-C5-C6 125° | 2.73 |
| 3 | Cl1-C2-C3-N4 -128°; C3-N4-C5-C6 120° | 7.56 |

C[Si](C)(C)NC(=S)NN

| conformer | shape | energy above the lowest (kJ/mol) |
| --- | --- | --- |
| 1 | C1-Si2-N5-C6 -63°; Si2-N5-C6-S7 0°; N5-C6-N8-N9 -2°; C6-N8-N9-H21 -117° | 0.00 |
| 2 | C1-Si2-N5-C6 -180°; Si2-N5-C6-S7 0°; N5-C6-N8-N9 -173°; C6-N8-N9-H21 38° | 5.81 |
| 3 | C1-Si2-N5-C6 -63°; Si2-N5-C6-S7 0°; N5-C6-N8-N9 6°; C6-N8-N9-H21 56° | 11.80 |
| 4 | C1-Si2-N5-C6 -68°; Si2-N5-C6-S7 -157°; N5-C6-N8-N9 173°; C6-N8-N9-H21 -31° | 11.99 |